## Tautomers (computed, isolated molecules, 298.15 K, ±0.2 to 0.7 kcal/mol)

tautomer A: tautomer B | ΔH (A to B) (kcal/mol) | ΔG (A to B) (kcal/mol)
C=CC(OC(=C)O)SC#N: C=CC(OC(C)=O)SC#N | -27.5 | -28.0
NC(S)=CS: NC(=S)CS | -11.9 | -11.6
N=C(S)CS: NC(=S)CS | -9.6 | -9.3
NC(S)C=S: NC(=S)CS | -19.0 | -19.1
C=C(O)N=CS(C)(=O)=O: CC(=O)N=CS(C)(=O)=O | -13.3 | -13.6
COC(O)=Cc1cccc(N[N+](=O)[O-])c1: COC(=O)Cc1cccc(N[N+](=O)[O-])c1 | -20.8 | -21.1